Heats of reaction, computed (isolated molecules, 298.15 K, ±0.6 kcal/mol)

| reaction | heat of reaction (kcal/mol) |
| --- | --- |
| CCC1=CC(=O)OC1=O + Br = CCC1C(=O)OC(=O)C1Br | -7.1 |
| COC1=CC(=O)OC1=O + Cl = COC1(Cl)CC(=O)OC1=O | -6.3 |
| N#CC1=CC(=O)OC1=O + O = N#CC1C(=O)OC(=O)C1O | -5.6 |
| NCC1=CC(=O)OC1=O + O = NCC1C(=O)OC(=O)C1O | -6.7 |
| O=C1C=C(CO)C(=O)O1 + O = O=C1OC(=O)C(CO)C1O | -6.1 |
| O=C1C=C(F)C(=O)O1 + Cl = O=C1OC(=O)C(Cl)C1F | -5.5 |
| O=C1C=CC(=O)O1 + Cl = O=C1CC(Cl)C(=O)O1 | -8.5 |
| O=CC1=CC(=O)OC1=O + OO = O=C1C=C(C(=O)O)C(=O)O1 + O | -87.1 |